Computed effects of one substituent (gas phase, 298.15 K, machine-learned potential, ±3 kJ/mol):

Bond dissociation enthalpy:

substituent: molecule; product; bond dissociation enthalpy (kJ/mol)
phenyl: C=CCNC(=O)c1cccc(-c2ccccc2)c1; C=CCNC(=O)c1[c]c(-c2ccccc2)ccc1 + [H]; 463
bromo: C=CCNC(=O)c1cccc(Br)c1; C=CCNC(=O)c1[c]c(Br)ccc1 + [H]; 469
methyl: C=CCNC(=O)c1cccc(C)c1; C=CCNC(=O)c1[c]c(C)ccc1 + [H]; 463
fluoro: C=CCNC(=O)c1cccc(F)c1; C=CCNC(=O)c1[c]c(F)ccc1 + [H]; 475
dimethylamino: C=CCNC(=O)c1cccc(N(C)C)c1; C=CCNC(=O)c1[c]c(N(C)C)ccc1 + [H]; 461
carbamoyl: C=CCNC(=O)c1cccc(C(N)=O)c1; C=CCNC(=O)c1[c]c(C(N)=O)ccc1 + [H]; 461
hydroxymethyl: C=CCNC(=O)c1cccc(CO)c1; C=CCNC(=O)c1[c]c(CO)ccc1 + [H]; 466
cyano: C=CCNC(=O)c1cccc(C#N)c1; C=CCNC(=O)c1[c]c(C#N)ccc1 + [H]; 471
formyl: C=CCNC(=O)c1cccc(C=O)c1; C=CCNC(=O)c1[c]c(C=O)ccc1 + [H]; 469
methylthio: C=CCNC(=O)c1cccc(SC)c1; C=CCNC(=O)c1[c]c(SC)ccc1 + [H]; 468
isopropyl: C=CCNC(=O)c1cccc(C(C)C)c1; C=CCNC(=O)c1[c]c(C(C)C)ccc1 + [H]; 461
amino: C=CCNC(=O)c1cccc(N)c1; C=CCNC(=O)c1[c]c(N)ccc1 + [H]; 469
acetyl: C=CCNC(=O)c1cccc(C(C)=O)c1; C=CCNC(=O)c1[c]c(C(C)=O)ccc1 + [H]; 463
hydroxy: C=CCNC(=O)c1cccc(O)c1; C=CCNC(=O)c1[c]c(O)ccc1 + [H]; 472
carboxy: C=CCNC(=O)c1cccc(C(=O)O)c1; C=CCNC(=O)c1[c]c(C(=O)O)ccc1 + [H]; 471
ethynyl: C#Cc1cccc(C(=O)NCC=C)c1; C#Cc1[c]c(C(=O)NCC=C)ccc1 + [H]; 469
nitro: C=CCNC(=O)c1cccc([N+](=O)[O-])c1; C=CCNC(=O)c1[c]c([N+](=O)[O-])ccc1 + [H]; 475
methoxycarbonyl: C=CCNC(=O)c1cccc(C(=O)OC)c1; C=CCNC(=O)c1[c]c(C(=O)OC)ccc1 + [H]; 468
aminomethyl: C=CCNC(=O)c1cccc(CN)c1; C=CCNC(=O)c1[c]c(CN)ccc1 + [H]; 465
H: C=CCNC(=O)c1ccccc1; C=CCNC(=O)c1[c]cccc1 + [H]; 463

Deprotonation enthalpy:

substituent: molecule; product; deprotonation enthalpy (kJ/mol)
aminomethyl: NCCNC(=O)CC(=O)O; NCCNC(=O)[CH-]C(=O)O; 1424
isopropyl: CC(C)CNC(=O)CC(=O)O; CC(C)CNC(=O)[CH-]C(=O)O; 1427
dimethylamino: CN(C)CNC(=O)CC(=O)O; CN(C)CNC(=O)[CH-]C(=O)O; 1419
methylsulfonyl: CS(=O)(=O)CNC(=O)CC(=O)O; CS(=O)(=O)CNC(=O)[CH-]C(=O)O; 1367
trifluoromethyl: O=C(O)CC(=O)NCC(F)(F)F; O=C(O)[CH-]C(=O)NCC(F)(F)F; 1399
mercapto: O=C(O)CC(=O)NCS; O=C(O)[CH-]C(=O)NCS; 1401
H: CNC(=O)CC(=O)O; CNC(=O)[CH-]C(=O)O; 1429
methylthio: CSCNC(=O)CC(=O)O; CSCNC(=O)[CH-]C(=O)O; 1402
cyano: N#CCNC(=O)CC(=O)O; N#CCNC(=O)[CH-]C(=O)O; 1391
acetoxy: CC(=O)OCNC(=O)CC(=O)O; CC(=O)OCNC(=O)[CH-]C(=O)O; 1408
hydroxy: O=C(O)CC(=O)NCO; O=C(O)[CH-]C(=O)NCO; 1399
phenyl: O=C(O)CC(=O)NCc1ccccc1; O=C(O)[CH-]C(=O)NCc1ccccc1; 1420
hydroxymethyl: O=C(O)CC(=O)NCCO; O=C(O)[CH-]C(=O)NCCO; 1398
ethynyl: C#CCNC(=O)CC(=O)O; C#CCNC(=O)[CH-]C(=O)O; 1415
tert-butyl: CC(C)(C)CNC(=O)CC(=O)O; CC(C)(C)CNC(=O)[CH-]C(=O)O; 1426
nitro: O=C(O)CC(=O)NC[N+](=O)[O-]; O=C(O)[CH-]C(=O)NC[N+](=O)[O-]; 1382
bromo: O=C(O)CC(=O)NCBr; O=C(O)[CH-]C(=O)NCBr; 1385
cyclopropyl: O=C(O)CC(=O)NCC1CC1; O=C(O)[CH-]C(=O)NCC1CC1; 1426
vinyl: C=CCNC(=O)CC(=O)O; C=CCNC(=O)[CH-]C(=O)O; 1422
acetamido: CC(=O)NCNC(=O)CC(=O)O; CC(=O)NCNC(=O)[CH-]C(=O)O; 1402

Oxidation of the C(=O)-H group with hydrogen peroxide with OO:

substituent: molecule; product; reaction enthalpy (kJ/mol)
4-methylphenyl: COC(CC=O)Cc1ccc(C)cc1; COC(CC(=O)O)Cc1ccc(C)cc1 + O; -373
acetoxy: COC(CC=O)COC(C)=O; COC(COC(C)=O)CC(=O)O + O; -369
2-hydroxyethyl: COC(CC=O)CCCO; COC(CCCO)CC(=O)O + O; -378
hydroxymethyl: COC(CC=O)CCO; COC(CCO)CC(=O)O + O; -373
methoxycarbonyl: COC(=O)CC(CC=O)OC; COC(=O)CC(CC(=O)O)OC + O; -373
H: COC(C)CC=O; COC(C)CC(=O)O + O; -373
methoxy: COCC(CC=O)OC; COCC(CC(=O)O)OC + O; -374
dimethylphosphino: COC(CC=O)CP(C)C; COC(CC(=O)O)CP(C)C + O; -372